Calculated electron affinities of radicals (gas phase, 298.15 K, machine-learned potential, ±2 kJ/mol):

radical	anion	electron affinity (kJ/mol)
[CH2]S(=O)(=O)CCCCCC(=O)O	[CH2-]S(=O)(=O)CCCCCC(=O)O	220
CS(=O)(=O)[CH]CCCCC(=O)O	CS(=O)(=O)[CH-]CCCCC(=O)O	222
CS(=O)(=O)CCCC[CH]C(=O)O	CS(=O)(=O)CCCC[CH-]C(=O)O	220
CS(=O)(=O)CCCCCC([O])=O	CS(=O)(=O)CCCCCC(=O)[O-]	392